## Computed enthalpies of isomers (isolated molecules, 298.15 K, ±1 kJ/mol)

### C15H23N3

isomer                                              enthalpy above the lowest of these (kJ/mol)
CC(C)(C)[C@@H]1C[C@@H](Nc2ncccn2)[C@@H]2CC[C@@H]21  1.2
CC(C)(C)[C@@H]1C[C@H](Nc2ncccn2)[C@@H]2CC[C@H]21    71.1
CC(C)(C)[C@@H]1C[C@H](Nc2ncccn2)[C@@H]2CC[C@@H]21   0.0

### C5H6ClNS

isomer              enthalpy above the lowest of these (kJ/mol)
CCc1nc(Cl)cs1       0.0
CCc1csc(Cl)n1       5.9
NCc1cscc1Cl         27.3
Nc1ccc(CCl)s1       20.2
C=C[C@@H](CCl)SC#N  105.1
CSc1ccc(Cl)[nH]1    42.1
NCc1ccc(Cl)s1       41.5
N#CCCC(=S)CCl       74.6

### C7H12O3S

isomer                             enthalpy above the lowest of these (kJ/mol)
CC#CC[C@@H](O)[C@@H](O)[S@@](C)=O  3.7
CC#CC[C@@H](O)[C@H](O)[S@@](C)=O   5.3
CC#CC[C@@H](O)[C@H](O)[S@](C)=O    0.0
CC#CC[C@@H](O)[C@@H](O)[S@](C)=O   5.9

### C8H11FO2

isomer                        enthalpy above the lowest of these (kJ/mol)
O=C1OC[C@@H](C2CCC2)[C@H]1F   1.6
O=C1OC[C@@H](C2CCC2)[C@@H]1F  0.0

### C9H12ClFN2S

isomer                                           enthalpy above the lowest of these (kJ/mol)
N#C[C@@H]1[C@H](F)[C@@H]2SCC[C@H]2C[C@@]1(N)Cl   12.0
N#C[C@@H]1[C@@H](F)[C@@H]2SCC[C@H]2C[C@@]1(N)Cl  0.0
N#C[C@@H]1[C@@H](F)[C@H]2SCC[C@@H]2C[C@]1(N)Cl   17.2
N#C[C@@H]1[C@@H](F)[C@H]2SCC[C@@H]2C[C@@]1(N)Cl  18.2

### C7H6F6O2

isomer                                  enthalpy above the lowest of these (kJ/mol)
O=C1[C@@H](OC(F)(F)F)CC[C@H]1C(F)(F)F   2.6
O=C1[C@@H](OC(F)(F)F)CC[C@@H]1C(F)(F)F  0.0

### C13H14O4

isomer                                 enthalpy above the lowest of these (kJ/mol)
COc1ccc([C@@H](O)/C=C/C(=O)C(C)=O)cc1  0.0
COc1ccc([C@@H](O)/C=C\C(=O)C(C)=O)cc1  6.2

### C7H10O4

isomer                     enthalpy above the lowest of these (kJ/mol)
COC[C@@H](O)/C=C/C(=O)C=O  0.0
COC[C@@H](O)/C=C\C(=O)C=O  5.7